Computed conformers of CC(C)(C)/C=C/[C@H]1C[C@H]1CC(=O)O (gas phase, atoms numbered as in the SMILES, hydrogens last, machine-learned potential, ±0.1 kcal/mol)

conformer: shape | relative energy (kcal/mol)
- 1: C1-C2-C5-C6 -122°; C5-C6-C7-C8 18°; C8-C9-C10-C11 148°; C9-C10-C11-O12 -2°; C10-C11-O13-H31 180° | 0.00
- 2: C1-C2-C5-C6 0°; C5-C6-C7-C8 158°; C8-C9-C10-C11 149°; C9-C10-C11-O12 24°; C10-C11-O13-H31 -178° | 0.29
- 3: C1-C2-C5-C6 -118°; C5-C6-C7-C8 160°; C8-C9-C10-C11 136°; C9-C10-C11-O12 -134°; C10-C11-O13-H31 180° | 0.30
- 4: C1-C2-C5-C6 -125°; C5-C6-C7-C8 13°; C8-C9-C10-C11 145°; C9-C10-C11-O12 -127°; C10-C11-O13-H31 180° | 0.64
- 5: C1-C2-C5-C6 -1°; C5-C6-C7-C8 21°; C8-C9-C10-C11 -81°; C9-C10-C11-O12 -6°; C10-C11-O13-H31 179° | 0.88